## Computed tautomers (isolated molecules, 298.15 K, ±0.03 eV)

tautomer A	tautomer B	ΔH (A to B) (eV)	ΔG (A to B) (eV)
C#Cc1cccc2cc(N)[nH]c12	C#Cc1cccc2c1N=C(N)C2	0.064	0.072
C#Cc1cccc2cc(N)[nH]c12	C#Cc1cccc2c1NC(=N)C2	0.078	0.078
C#Cc1cccc2cc(NC(C)=O)[nH]c12	C#Cc1cccc2c1N=C(NC(=C)O)C2	1.053	1.091
C#Cc1cccc2cc(NC(C)=O)[nH]c12	C#Cc1cccc2cc(N=C(C)O)[nH]c12	0.451	0.477
C#Cc1cccc2cc(NC(C)=O)[nH]c12	C#Cc1cccc2cc(NC(=C)O)[nH]c12	1.137	1.154
C#Cc1cccc2cc(NC(C)=O)[nH]c12	C#Cc1cccc2c1NC(=NC(=C)O)C2	1.130	1.159
C#Cc1cccc2cc(OC(C)=O)[nH]c12	C#Cc1cccc2cc(OC(=C)O)[nH]c12	1.138	1.157
C=Cc1cc2cccc(C(N)=O)c2[nH]1	C=CC1=CC2=CC=CC(C(N)=O)C2=N1	1.567	1.563
C=Cc1cc2cccc(C(N)=O)c2[nH]1	C=CC1=CC2=CC=CC(C(=N)O)C2=N1	2.191	2.185
C=Cc1cc2cccc(C(N)=O)c2[nH]1	C=Cc1cc2cccc(C(=N)O)c2[nH]1	0.573	0.590
C=Cc1cc2cccc(C=O)c2[nH]1	C=CC1=Cc2cccc(=CO)c2=N1	0.944	0.966
C=Cc1cc2cccc(C=O)c2[nH]1	C=CC1=CC2=CC=CC(C=O)C2=N1	1.826	1.788
C=Cc1cc2cccc(NC(C)=O)c2[nH]1	C=Cc1cc2cccc(NC(=C)O)c2[nH]1	1.150	1.155
C=Cc1cc2cccc(NC(C)=O)c2[nH]1	C=Cc1cc2cccc(N=C(C)O)c2[nH]1	0.500	0.504